# Computed isomers (isolated molecules, 298.15 K)

## C12H18O2 (±1 kJ/mol)

isomer: enthalpy above the lowest of these (kJ/mol)
- C=C/C=C(/CC(C)=O)C(=O)C(C)(C)C: 7
- C=C/C=C(\CC(C)=O)C(=O)C(C)(C)C: 0

## C5H10B2O5 (±0.9 kJ/mol)

- O=C1[C@H](B(O)O)CC[C@H]1B(O)O: 0
- O=C1[C@H](B(O)O)CC[C@@H]1B(O)O: 2

## C12H12 (±2 kJ/mol)

- C#Cc1cccc(CC2CC2)c1: 41
- C#CCc1ccc(C(=C)C)cc1: 10
- C=CCC#Cc1ccc(C)cc1: 0
- C=CCC#CCc1ccccc1: 20
- C#CCc1ccc(CC=C)cc1: 27

## C8H14FOP (±0.9 kJ/mol)

- C=CO[C@H](/C=C\CF)P(C)C: 5
- C=CO[C@H](/C=C/CF)P(C)C: 0

## C9H10F2OS (±2 kJ/mol)

- FC(F)CSCOc1ccccc1: 42
- C[S@](=O)[C@H](c1ccccc1)C(F)F: 62
- CSc1cccc(C(F)(F)CO)c1: 0
- C[S@](=O)C[C@H](F)c1ccc(F)cc1: 83
- C[S@](=O)c1cccc(CC(F)F)c1: 55

## C11H20N2O2 (±1 kJ/mol)

- CO[C@H]1CCN[C@@]2(C=O)CCCCN[C@@H]12: 8
- CO[C@H]1CCN[C@]2(C=O)CCCCN[C@H]12: 0
- CO[C@H]1CCN[C@@]2(C=O)CCCCN[C@H]12: 3
- CO[C@H]1CCN[C@]2(C=O)CCCCN[C@@H]12: 10

## C15H13F3N4O (±1.4 kJ/mol)

- Cc1c(F)cnc(/C=N/O)c1C#CC(F)(F)[C@]1(C#N)CCCN1: 0
- Cc1c(F)cnc(/C=N\O)c1C#CC(F)(F)[C@]1(C#N)CCCN1: 5

## C2H7NO (±0.9 kJ/mol)

- C[C@H](N)O: 0
- COCN: 59
- CNCO: 48
- NCCO: 31